# Bond lengths and angles, computed (isolated molecules, atoms numbered as in the SMILES, hydrogens last)

## C=C[C@@H](O/C=C\c1ccc(Cl)cc1)[S@@](C)=O

bond	length (Å)
C1=C2	1.331
C2-C3	1.485
C3-O4	1.403
O4-C5	1.366
C5=C6	1.338
C6-C7	1.461
C7:C8	1.402
C8:C9	1.388
C9:C10	1.388
C10-Cl11	1.731
C10:C12	1.388
C12:C13	1.387
C3-S14	1.862
S14-C15	1.792
S14=O16	1.483
C13:C7	1.401

angle	value (degrees)
C1-C2-C3	124.1
C2-C3-O4	111.5
C2-C3-S14	110.8
O4-C3-S14	109.4
C3-O4-C5	115.4
O4-C5-C6	123.1
C5-C6-C7	129.3
C6-C7-C8	124.2
C6-C7-C13	117.9
C8-C7-C13	117.9
C7-C8-C9	120.9
C8-C9-C10	119.7
C9-C10-Cl11	119.6
C9-C10-C12	120.8

## C=C[C@@H](OC(=O)Cc1ccc(N)cc1)P(C)C

bond	length (Å)
C1=C2	1.332
C2-C3	1.496
C3-O4	1.436
O4-C5	1.349
C5=O6	1.203
C5-C7	1.509
C7-C8	1.509
C8:C9	1.394
C9:C10	1.387
C10:C11	1.397
C11-N12	1.396
C11:C13	1.395
C13:C14	1.389
C3-P15	1.859
P15-C16	1.835
P15-C17	1.834
C14:C8	1.392

angle	value (degrees)
C1-C2-C3	125.2
C2-C3-O4	110.9
C2-C3-P15	110.6
O4-C3-P15	110.4
C3-O4-C5	116.4
O4-C5-O6	124.5
O4-C5-C7	110.3
O6-C5-C7	125.2
C5-C7-C8	109.2
C7-C8-C9	120.3
C7-C8-C14	121.4
C9-C8-C14	118.2
C8-C9-C10	121.1
C9-C10-C11	120.5

## FC(F)(F)[C@@H]1C=CCC[C@@H]1C1CCC1

bond	length (Å)
F1-C2	1.339
C2-F3	1.342
C2-F4	1.341
C2-C5	1.520
C5-C6	1.508
C6=C7	1.333
C7-C8	1.498
C8-C9	1.523
C9-C10	1.528
C10-C11	1.516
C11-C12	1.548
C12-C13	1.544
C13-C14	1.544
C10-C5	1.540
C14-C11	1.547

angle	value (degrees)
F1-C2-F3	106.9
F1-C2-F4	106.9
F1-C2-C5	113.4
F3-C2-F4	106.2
F3-C2-C5	110.7
F4-C2-C5	112.3
C2-C5-C6	109.5
C2-C5-C10	115.7
C6-C5-C10	111.0
C5-C6-C7	123.4
C6-C7-C8	124.2
C7-C8-C9	112.0
C8-C9-C10	111.0
C9-C10-C11	111.7

## O=C[C@@H](Br)CCc1cccs1

bond	length (Å)
O1=C2	1.204
C2-C3	1.511
C3-Br4	1.960
C3-C5	1.509
C5-C6	1.530
C6-C7	1.497
C7:C8	1.368
C8:C9	1.424
C9:C10	1.364
C10:S11	1.714
S11:C7	1.723

angle	value (degrees)
O1-C2-C3	123.2
C2-C3-Br4	105.0
C2-C3-C5	114.1
Br4-C3-C5	112.0
C3-C5-C6	113.4
C5-C6-C7	112.9
C6-C7-C8	128.1
C6-C7-S11	121.3
C8-C7-S11	110.5
C7-C8-C9	113.2
C8-C9-C10	112.4
C9-C10-S11	111.5
C10-S11-C7	92.4

## O=C(CS)[C@@H](O)CCl

bond	length (Å)
O1=C2	1.210
C2-C3	1.509
C3-S4	1.813
C2-C5	1.526
C5-O6	1.396
C5-C7	1.518
C7-Cl8	1.784

angle	value (degrees)
O1-C2-C3	121.1
O1-C2-C5	119.2
C3-C2-C5	119.7
C2-C3-S4	113.6
C2-C5-O6	110.0
C2-C5-C7	112.0
O6-C5-C7	111.0
C5-C7-Cl8	111.6

## NCCC(=S)C1CCC1

bond	length (Å)
N1-C2	1.450
C2-C3	1.546
C3-C4	1.499
C4=S5	1.627
C4-C6	1.494
C6-C7	1.537
C7-C8	1.544
C8-C9	1.543
C9-C6	1.560

angle	value (degrees)
N1-C2-C3	116.3
C2-C3-C4	111.2
C3-C4-S5	122.0
C3-C4-C6	114.5
S5-C4-C6	123.4
C4-C6-C7	122.2
C4-C6-C9	116.3
C7-C6-C9	88.3
C6-C7-C8	88.4
C7-C8-C9	88.6
C8-C9-C6	87.6